## Heats of reaction, calculated (gas phase, 298.15 K, machine-learned potential, ±0.03 eV)

reaction	ΔH (eV)	Gibbs energy of reaction (eV)
CN(CS(C)(=O)=O)C(=O)CC=O + hydroxylamine (NO) → CN(CS(C)(=O)=O)C(=O)CC=NO + water (O)	-0.569	-0.499
CN(CS(C)(=O)=O)C(=O)CC=O + water (O) → CNCS(C)(=O)=O + O=CCC(=O)O	0.321	0.199
CN(CS(C)(=O)=O)C(=O)CC=O + hydrogen peroxide (OO) → CN(CS(C)(=O)=O)C(=O)CC(=O)O + water (O)	-3.819	-3.753
CN(CS(C)(=O)=O)C(=O)CC=O + hydrogen ([H][H]) → CN(CS(C)(=O)=O)C(=O)CCO	-0.894	-0.513
CN(CS(C)(=O)=O)C(=O)CC=O + methanol (CO) → COC(O)CC(=O)N(C)CS(C)(=O)=O	-0.668	-0.093
CN(CS(C)(=O)=O)C(=O)CC=O + chlorine (ClCl) → CN(C(=O)CC=O)C(Cl)S(C)(=O)=O + hydrogen chloride (Cl)	-1.042	-0.999
CN(CS(C)(=O)=O)C(=O)CC=O + methane (C) → formaldehyde (C=O) + CCC(=O)N(C)CS(C)(=O)=O	0.391	0.312
CN(CS(C)(=O)=O)C(=O)CC=O + chlorine (ClCl) → CN(CS(=O)(=O)CCl)C(=O)CC=O + hydrogen chloride (Cl)	-0.940	-0.903